Computed geometry of NCc1ncnc(/C=N/c2cnc3ccccc3n2)n1, C13H11N7 (gas phase, Å, at the energy minimum)

31
C13H11N7
N -1.3185 5.1823 -0.2827
C -1.2798 5.1882 1.1615
C -0.9196 3.8897 1.8415
N -0.8071 3.9291 3.1793
C -0.4982 2.7709 3.7422
N -0.2976 1.6168 3.1013
C -0.4357 1.6985 1.7783
C -0.2145 0.4314 1.0494
N -0.3395 0.3652 -0.2161
C -0.0650 -0.8802 -0.8127
C -0.7539 -1.1679 -2.0270
N -0.5853 -2.2857 -2.6806
C 0.3128 -3.1671 -2.1493
C 0.5511 -4.3911 -2.8110
C 1.4557 -5.2827 -2.2931
C 2.1574 -4.9850 -1.1024
C 1.9462 -3.8005 -0.4449
C 1.0142 -2.8695 -0.9564
N 0.8066 -1.7019 -0.2867
N -0.7461 2.8045 1.0966
H -1.9422 4.4534 -0.6043
H -0.4092 4.9322 -0.6484
H -2.2517 5.4933 1.5533
H -0.5737 5.9423 1.5099
H -0.3975 2.7547 4.8194
H 0.0590 -0.4230 1.6668
H -1.4465 -0.4359 -2.4215
H 0.0036 -4.5924 -3.7205
H 1.6379 -6.2212 -2.7968
H 2.8669 -5.6996 -0.7108
H 2.4704 -3.5487 0.4658

Rotational constants (GHz): 1.010, 0.132, 0.119